# Enthalpies of homolysis, computed (gas phase, 298.15 K, from a machine-learned potential, ±2 kJ/mol)

## C=CCC(CC1CCC1)(OC)OC

| bond | radicals formed | enthalpy of homolysis (kJ/mol) |
| --- | --- | --- |
| C-C | [CH2]C=C + CO[C](CC1CCC1)OC | 305 |
| C-O | C=CCC([O])(CC1CCC1)OC + [CH3] | 343 |
| C-C | C=CC[C](OC)OC + [CH2]C1CCC1 | 361 |
| C-H | C=C[CH]C(CC1CCC1)(OC)OC + [H] | 364 |
| C-O | C=CC[C](CC1CCC1)OC + C[O] | 376 |
| C-C | [CH2]C(CC=C)(OC)OC + [CH]1CCC1 | 381 |
| C-H | [CH2]OC(CC=C)(CC1CCC1)OC + [H] | 402 |
| C-H | C=CCC(C[C]1CCC1)(OC)OC + [H] | 406 |
| C-H | C=CCC([CH]C1CCC1)(OC)OC + [H] | 411 |
| C-H | C=CCC(CC1C[CH]C1)(OC)OC + [H] | 419 |
| C-H | C=CCC(CC1[CH]CC1)(OC)OC + [H] | 422 |
| C-C | [CH]=C + [CH2]C(CC1CCC1)(OC)OC | 427 |
| C-H | C=[C]CC(CC1CCC1)(OC)OC + [H] | 450 |
| C-H | [CH]=CCC(CC1CCC1)(OC)OC + [H] | 467 |

## C=Cc1cccc(C(=O)OCOC)c1

| bond | radicals formed | enthalpy of homolysis (kJ/mol) |
| --- | --- | --- |
| C-O | C=Cc1cccc(C(=O)OC[O])c1 + [CH3] | 347 |
| C-O | [CH2]OC(=O)c1cccc(C=C)c1 + C[O] | 371 |
| C-O | C=Cc1cccc(C([O])=O)c1 + [CH2]OC | 375 |
| C-O | C=Cc1cccc([C]=O)c1 + COC[O] | 407 |
| C-H | [CH2]OCOC(=O)c1cccc(C=C)c1 + [H] | 408 |
| C-H | C=Cc1cccc(C(=O)O[CH]OC)c1 + [H] | 410 |
| C-H | C=[C]c1cccc(C(=O)OCOC)c1 + [H] | 435 |
| C-C | C=Cc1c[c]ccc1 + COCO[C]=O | 446 |
| C-H | [CH]=Cc1cccc(C(=O)OCOC)c1 + [H] | 469 |
| C-H | C=Cc1[c]ccc(C(=O)OCOC)c1 + [H] | 471 |
| C-H | C=Cc1c[c]cc(C(=O)OCOC)c1 + [H] | 473 |
| C-H | C=Cc1[c]c(C(=O)OCOC)ccc1 + [H] | 474 |
| C-H | C=Cc1cc[c]c(C(=O)OCOC)c1 + [H] | 478 |
| C-C | [CH]=C + COCOC(=O)c1c[c]ccc1 | 486 |

## C=CC=CN(C)C

| bond | radicals formed | enthalpy of homolysis (kJ/mol) |
| --- | --- | --- |
| C-N | C=CC=C[N]C + [CH3] | 261 |
| C-H | [CH2]N(C)C=CC=C + [H] | 378 |
| C-N | [CH]=CC=C + C[N]C | 406 |
| C-H | C=[C]C=CN(C)C + [H] | 426 |
| C-H | C=C[C]=CN(C)C + [H] | 438 |
| C-H | C=CC=[C]N(C)C + [H] | 447 |
| C-H | [CH]=CC=CN(C)C + [H] | 468 |
| C-C | [CH]=C + [CH]=CN(C)C | 492 |

## F[SiH2]OCC1CC1

| bond | radicals formed | enthalpy of homolysis (kJ/mol) |
| --- | --- | --- |
| C-H | F[SiH2]O[CH]C1CC1 + [H] | 394 |
| C-O | [O][SiH2]F + [CH2]C1CC1 | 396 |
| Si-H | F[SiH]OCC1CC1 + [H] | 401 |
| C-C | [CH2]O[SiH2]F + [CH]1CC1 | 407 |
| C-H | F[SiH2]OC[C]1CC1 + [H] | 450 |
| C-H | F[SiH2]OCC1[CH]C1 + [H] | 458 |
| O-Si | F[SiH2] + [O]CC1CC1 | 509 |
| F-Si | [F] + [SiH2]OCC1CC1 | 671 |

## C[Si](C)(C)n1cc(C(=O)OC2NCC(C#N)O2)cn1

| bond | radicals formed | enthalpy of homolysis (kJ/mol) |
| --- | --- | --- |
| C-H | C[Si](C)(C)n1cc(C(=O)OC2NC[C](C#N)O2)cn1 + [H] | 369 |
| C-H | C[Si](C)(C)n1cc(C(=O)OC2N[CH]C(C#N)O2)cn1 + [H] | 386 |
| C-O | C[Si](C)(C)n1cc(C([O])=O)cn1 + N#CC1CN[CH]O1 | 388 |
| C-Si | [CH3] + C[Si](C)n1cc(C(=O)OC2NCC(C#N)O2)cn1 | 397 |
| N-H | C[Si](C)(C)n1cc(C(=O)OC2[N]CC(C#N)O2)cn1 + [H] | 406 |
| C-H | C[Si](C)(C)n1cc(C(=O)O[C]2NCC(C#N)O2)cn1 + [H] | 410 |
| C-O | C[Si](C)(C)n1cc([C]=O)cn1 + N#CC1CNC([O])O1 | 414 |
| C-H | [CH2][Si](C)(C)n1cc(C(=O)OC2NCC(C#N)O2)cn1 + [H] | 429 |
| C-C | C[Si](C)(C)n1cc(C(=O)OC2NC[CH]O2)cn1 + [C]#N | 478 |
| C-C | C[Si](C)(C)n1c[c]cn1 + N#CC1CNC(O[C]=O)O1 | 493 |
| C-H | C[Si](C)(C)n1cc(C(=O)OC2NCC(C#N)O2)[c]n1 + [H] | 493 |
| C-H | C[Si](C)(C)n1[c]c(C(=O)OC2NCC(C#N)O2)cn1 + [H] | 503 |
| N-Si | C[Si](C)C + N#CC1CNC(OC(=O)C2=C[N]N=C2)O1 | 506 |

## PC=CC1CCC1

| bond | radicals formed | enthalpy of homolysis (kJ/mol) |
| --- | --- | --- |
| P-H | [PH]C=CC1CCC1 + [H] | 317 |
| C-P | [PH2] + [CH]=CC1CCC1 | 342 |
| C-H | PC=C[C]1CCC1 + [H] | 348 |
| C-C | [CH]=CP + [CH]1CCC1 | 421 |
| C-H | PC=CC1C[CH]C1 + [H] | 422 |
| C-H | PC=CC1[CH]CC1 + [H] | 424 |
| C-H | P[C]=CC1CCC1 + [H] | 429 |
| C-H | PC=[C]C1CCC1 + [H] | 446 |

## SCOCOCC1CCC1

| bond | radicals formed | enthalpy of homolysis (kJ/mol) |
| --- | --- | --- |
| C-S | [SH] + [CH2]OCOCC1CCC1 | 302 |
| C-O | [CH2]S + [O]COCC1CCC1 | 331 |
| C-O | [O]COCS + [CH2]C1CCC1 | 349 |
| S-H | [S]COCOCC1CCC1 + [H] | 360 |
| C-C | [CH2]OCOCS + [CH]1CCC1 | 367 |
| C-O | [O]CS + [CH2]OCC1CCC1 | 369 |
| C-O | [CH2]OCS + [O]CC1CCC1 | 370 |
| C-H | S[CH]OCOCC1CCC1 + [H] | 391 |
| C-H | SCOCO[CH]C1CCC1 + [H] | 395 |
| C-H | SCOCOC[C]1CCC1 + [H] | 412 |
| C-H | SCOCOCC1C[CH]C1 + [H] | 414 |
| C-H | SCO[CH]OCC1CCC1 + [H] | 414 |
| C-H | SCOCOCC1[CH]CC1 + [H] | 417 |

## COC(=O)CC#CCCN

| bond | radicals formed | enthalpy of homolysis (kJ/mol) |
| --- | --- | --- |
| C-C | [CH2]C#CCC(=O)OC + [CH2]N | 307 |
| C-C | CO[C]=O + [CH2]C#CCCN | 340 |
| C-H | COC(=O)[CH]C#CCCN + [H] | 353 |
| C-O | [CH3] + NCCC#CCC([O])=O | 368 |
| C-N | [CH2]CC#CCC(=O)OC + [NH2] | 370 |
| C-H | COC(=O)CC#C[CH]CN + [H] | 376 |
| C-H | COC(=O)CC#CC[CH]N + [H] | 398 |
| C-H | [CH2]OC(=O)CC#CCCN + [H] | 417 |
| C-O | C[O] + NCCC#CC[C]=O | 420 |
| N-H | COC(=O)CC#CCC[NH] + [H] | 422 |
| C-C | [CH2]C(=O)OC + [C]#CCCN | 499 |
| C-C | [C]#CCC(=O)OC + [CH2]CN | 534 |